Bonds broken and formed, computed (gas phase, 298.15 K, bond dissociation enthalpies in kJ/mol, ±3 kJ/mol):

COC(=O)c1cc(NC(C)=O)nc(N)n1 + F -> CF + CC(=O)Nc1cc(C(=O)O)nc(N)n1: ΔH 5.1 kJ/mol
  broken: C-O in COC(=O)c1cc(NC(C)=O)nc(N)n1 365.2, F-H in F 570.3
  formed: C-F in CF 461.5, O-H in CC(=O)Nc1cc(C(=O)O)nc(N)n1 468.9